Reaction energies, calculated (isolated molecules, 298.15 K, from a machine-learned potential, ±0.03 eV):

reaction: ΔH (eV)
CC1(Cl)CCC(=O)C(Cl)C1 + Cl (hydrogen chloride) = CC1CCC(=O)C(Cl)C1 + ClCl (chlorine): 1.388
CC1CCC(O)C(Cl)C1 = CC1CCC(=O)C(Cl)C1 + [H][H] (hydrogen): 0.810
COC1(O)CCC(C)CC1Cl = CC1CCC(=O)C(Cl)C1 + CO (methanol): 0.567
CC1CCC(=O)C(O)C1 + Cl (hydrogen chloride) = CC1CCC(=O)C(Cl)C1 + O (water): -0.037
CC(=O)O (acetic acid) + CC1CCC1C1CCC1 = O=C(O)CC1CCC1C1CCC1 + C (methane): -0.123
O=C(O)CC1(Cl)CCC1C1CCC1 + Cl (hydrogen chloride) = O=C(O)CC1CCC1C1CCC1 + ClCl (chlorine): 1.371
CCC(CCC(=O)O)C1CCC1 = O=C(O)CC1CCC1C1CCC1 + [H][H] (hydrogen): 1.350
COC(=O)CC1CCC1C1CCC1 + O (water) = O=C(O)CC1CCC1C1CCC1 + CO (methanol): 0.209